Relaxed molecules, computed positions (Å). Atoms in the order of the SMILES, hydrogens last

## C=CO[C@@H](/C=C\CC(C)=O)N(C)C

atom x y z
C1 0.212 -3.536 0.810
C2 1.307 -3.016 0.250
O3 1.545 -1.726 -0.084
C4 0.458 -0.797 0.116
C5 0.377 -0.436 1.573
C6 -0.294 0.596 2.091
C7 -1.051 1.648 1.336
C8 -1.897 1.161 0.174
C9 -2.166 2.180 -0.901
O10 -2.381 0.051 0.143
N11 0.641 0.337 -0.736
C12 0.452 -0.002 -2.138
C13 1.892 1.048 -0.523
H14 0.194 -4.599 0.992
H15 -0.653 -2.958 1.093
H16 2.161 -3.632 0.001
H17 -0.465 -1.290 -0.198
H18 0.893 -1.112 2.243
H19 -0.267 0.708 3.168
H20 -0.370 2.419 0.968
H21 -1.742 2.157 2.015
H22 -1.229 2.413 -1.407
H23 -2.538 3.105 -0.459
H24 -2.886 1.792 -1.614
H25 0.485 0.910 -2.733
H26 -0.526 -0.465 -2.267
H27 1.221 -0.687 -2.513
H28 1.868 1.977 -1.092
H29 2.001 1.289 0.533
H30 2.764 0.467 -0.840

Bonds of each atom but hydrogen, with their lengths:
C1: C2 1.335, H14 1.079, H15 1.078
C2: C1 1.335, O3 1.354, H16 1.082
O3: C2 1.354, C4 1.444
C4: O3 1.444, C5 1.503, N11 1.430, H17 1.093
C5: C4 1.503, C6 1.336, H18 1.083
C6: C5 1.336, C7 1.500, H19 1.083
C7: C6 1.500, C8 1.518, H20 1.093, H21 1.094
C8: C7 1.518, C9 1.505, O10 1.211
C9: C8 1.505, H22 1.090, H23 1.091, H24 1.085
O10: C8 1.211
N11: C4 1.430, C12 1.455, C13 1.455
C12: N11 1.455, H25 1.089, H26 1.090, H27 1.096
C13: N11 1.455, H28 1.090, H29 1.089, H30 1.095

Double bonds: C1=C2, C5=C6, C8=O10

## COC[C@H]1[C@@H]2CCC[C@@H]21

atom x y z
C1 3.368 -0.964 -1.414
O2 2.130 -1.068 -0.753
C3 1.614 0.206 -0.424
C4 0.304 0.043 0.272
C5 -0.685 1.173 0.166
C6 -1.726 1.285 1.260
C7 -2.254 -0.148 1.442
C8 -2.122 -0.801 0.057
C9 -0.926 -0.121 -0.574
H10 3.267 -0.425 -2.362
H11 3.718 -1.972 -1.614
H12 4.106 -0.442 -0.796
H13 2.331 0.737 0.215
H14 1.480 0.803 -1.336
H15 0.355 -0.503 1.206
H16 -0.378 2.065 -0.362
H17 -1.332 1.699 2.188
H18 -2.528 1.942 0.919
H19 -3.276 -0.168 1.815
H20 -1.639 -0.682 2.166
H21 -3.008 -0.591 -0.545
H22 -2.013 -1.884 0.119
H23 -0.785 -0.183 -1.644

Bonds of each atom but hydrogen, with their lengths:
C1: O2 1.407, H10 1.095, H11 1.086, H12 1.095
O2: C1 1.407, C3 1.413
C3: O2 1.413, C4 1.492, H13 1.097, H14 1.098
C4: C3 1.492, C5 1.505, C9 1.502, H15 1.083
C5: C4 1.505, C6 1.514, C9 1.510, H16 1.081
C6: C5 1.514, C7 1.538, H17 1.090, H18 1.091
C7: C6 1.538, C8 1.537, H19 1.088, H20 1.090
C8: C7 1.537, C9 1.514, H21 1.092, H22 1.090
C9: C4 1.502, C5 1.510, C8 1.514, H23 1.081

## CO[C@@H](N)CC1CC1

atom x y z
C1 -1.752 -1.605 1.490
O2 -0.580 -0.852 1.293
C3 -0.799 0.346 0.554
N4 -1.522 1.368 1.263
C5 0.573 0.858 0.162
C6 1.346 -0.121 -0.677
C7 2.372 0.393 -1.642
C8 1.075 -0.175 -2.154
H9 -2.476 -1.084 2.124
H10 -1.463 -2.528 1.984
H11 -2.230 -1.845 0.535
H12 -1.376 0.093 -0.343
H13 -2.468 1.084 1.475
H14 -1.057 1.585 2.135
H15 1.122 1.092 1.078
H16 0.438 1.791 -0.386
H17 1.564 -1.063 -0.197
H18 2.506 1.464 -1.702
H19 3.271 -0.185 -1.790
H20 1.103 -1.135 -2.647
H21 0.350 0.521 -2.553

Bonds of each atom but hydrogen, with their lengths:
C1: O2 1.407, H9 1.094, H10 1.086, H11 1.095
O2: C1 1.407, C3 1.425
C3: O2 1.425, N4 1.439, C5 1.516, H12 1.096
N4: C3 1.439, H13 1.010, H14 1.012
C5: C3 1.516, C6 1.503, H15 1.093, H16 1.090
C6: C5 1.503, C7 1.499, C8 1.503, H17 1.079
C7: C6 1.499, C8 1.506, H18 1.081, H19 1.079
C8: C6 1.503, C7 1.506, H20 1.080, H21 1.081

## OC(O)(Cl)Cc1ccccc1

atom x y z
O1 1.225 -0.267 -2.166
C2 -0.146 -0.125 -2.226
O3 -0.595 -0.709 -3.372
Cl4 -0.519 1.686 -2.279
C5 -0.891 -0.739 -1.049
C6 -0.385 -0.274 0.287
C7 -0.982 0.800 0.947
C8 -0.486 1.245 2.166
C9 0.617 0.623 2.741
C10 1.217 -0.452 2.096
C11 0.715 -0.899 0.877
H12 1.539 0.170 -1.368
H13 -0.058 -0.378 -4.100
H14 -0.751 -1.816 -1.154
H15 -1.949 -0.518 -1.174
H16 -1.835 1.292 0.498
H17 -0.960 2.078 2.666
H18 1.003 0.971 3.689
H19 2.067 -0.948 2.542
H20 1.172 -1.746 0.383

Bonds of each atom but hydrogen, with their lengths:
O1: C2 1.380, H12 0.962
C2: O1 1.380, O3 1.362, Cl4 1.850, C5 1.522
O3: C2 1.362, H13 0.963
Cl4: C2 1.850
C5: C2 1.522, C6 1.502, H14 1.091, H15 1.088
C6: C5 1.502, C7 1.395, C11 1.396
C7: C6 1.395, C8 1.389, H16 1.082
C8: C7 1.389, C9 1.391, H17 1.081
C9: C8 1.391, C10 1.390, H18 1.081
C10: C9 1.390, C11 1.392, H19 1.080
C11: C6 1.396, C10 1.392, H20 1.082

Aromatic bonds: C6:C7, C6:C11, C7:C8, C8:C9, C9:C10, C10:C11